# Enthalpies of isomers (computed, gas phase, 298.15 K)

## C8H9NO2S (±2 kJ/mol)

isomer: enthalpy above the lowest of these (kJ/mol)
O=C(CS)Nc1cccc(O)c1: 0.0
C/N=C(\Cc1cccs1)C(=O)O: 62.5
O=C(CCO)/N=C/c1cccs1: 96.1

## C13H16F2N2O4S (±1.3 kJ/mol)

COC(=O)[C@@H]1N(C(=O)c2cscn2)C[C@H](F)CC[C@@]1(F)OC: 0.0
COC(=O)[C@@H]1N(C(=O)c2cscn2)C[C@@H](F)CC[C@@]1(F)OC: 3.8
COC(=O)[C@@H]1N(C(=O)c2cscn2)C[C@H](F)CC[C@]1(F)OC: 4.0
COC(=O)[C@@H]1N(C(=O)c2cscn2)C[C@@H](F)CC[C@]1(F)OC: 7.0

## C5H13N3S (±1.7 kJ/mol)

CC(C)NC(=S)NCN: 0.0
CC(C)(C)NC(=S)NN: 73.4
CN[C@@H]1CSCN1CN: 98.3
NCN1CCN(S)CC1: 126.7
NNC1(S)CCNCC1: 137.2
NN[C@@H]1CSCCCN1: 160.4
CSN1CCN(N)CC1: 202.6

## C10H12O4S (±1 kJ/mol)

C[S@@](=O)CC(=O)[C@H](O)Oc1ccccc1: 0.0
C[S@@](=O)CC(=O)[C@@H](O)Oc1ccccc1: 7.3

## C7H12ClN (±0.8 kJ/mol)

NC[C@@H]1CCC=C[C@@H]1Cl: 0.0
NC[C@@H]1CCC=C[C@H]1Cl: 2.5

## C10H17NO3 (±1 kJ/mol)

C=C[C@@]1(NOCCO)OC[C@H]2CC[C@H]21: 0.0
C=C[C@@]1(NOCCO)OC[C@@H]2CC[C@@H]21: 9.2
C=C[C@@]1(NOCCO)OC[C@@H]2CC[C@H]21: 92.8

## C10H10N4O (±3 kJ/mol)

Cc1c(N)cc(C(N)=O)c2nccnc12: 0.0
Cn1ccc(NC(=O)c2ccccn2)n1: 104.6
CC(=O)c1ccncc1Cc1nc[nH]n1: 132.4
Cc1ccccc1C(=O)Nc1cnn[nH]1: 144.8
CCNC(=O)c1ccnc2cnncc12: 166.6
Nc1cnnc(COc2ccccc2)n1: 214.1
Cc1ccnc2c(N)cnc(/C=N\O)c12: 233.6
CCc1nc2cnccc2nc1/C=N/O: 259.1
c1ccc2c(c1)CC(Nc1nnno1)C2: 264.8
C(=C\c1ccccc1)/CNc1nnno1: 337.6
N#Cc1cccc(/N=N/[C@@H]2CCON2)c1: 425.8
C#CC[C@@H]1OCC[C@H]1C#Cc1nn[nH]n1: 586.4

## C10H15F3O2 (±3 kJ/mol)

CC(=O)C[C@H]1CC[C@H](OC(F)(F)F)CC1: 0.0
C=C[C@@H](OC(=O)CC(C)(C)C)C(F)(F)F: 52.9
O=C[C@@H]1CCCCC[C@H](OC(F)(F)F)C1: 76.4
C[C@@]12CC[C@H](OCCOC(F)(F)F)[C@@H]1C2: 151.0
C[C@@H]([C@@H]1CCCO1)C1(OC(F)(F)F)CC1: 160.1
C=CO[C@@H](/C=C\OC(F)(F)F)C(C)(C)C: 175.3